Reaction enthalpies from bond strengths (computed, gas phase, 298.15 K, bond dissociation enthalpies in kJ/mol, ±3 kJ/mol)

O=[N+]([O-])c1ccc2c(C3CC3)c[nH]c2c1 + chlorine (ClCl) → O=[N+]([O-])c1cc(Cl)c2c(C3CC3)c[nH]c2c1 + hydrogen chloride (Cl): ΔH -117.4 kJ/mol
  broken: C-H in O=[N+]([O-])c1ccc2c(C3CC3)c[nH]c2c1 474.3, Cl-Cl in chlorine (ClCl) 242.0
  formed: C-Cl in O=[N+]([O-])c1cc(Cl)c2c(C3CC3)c[nH]c2c1 402.6, H-Cl in hydrogen chloride (Cl) 431.1

Brc1ccc2cccc(C3CC3)c2c1 + chlorine (ClCl) → ClC1CC1c1cccc2ccc(Br)cc12 + hydrogen chloride (Cl): ΔH -120.0 kJ/mol
  broken: C-H in Brc1ccc2cccc(C3CC3)c2c1 454.9, Cl-Cl in chlorine (ClCl) 242.0
  formed: C-Cl in ClC1CC1c1cccc2ccc(Br)cc12 385.8, H-Cl in hydrogen chloride (Cl) 431.1

CSc1ccc(C=O)c(C(N)=O)c1 + hydrogen ([H][H]) → methanethiol (CS) + NC(=O)c1ccccc1C=O: ΔH -26.6 kJ/mol
  broken: S-C in CSc1ccc(C=O)c(C(N)=O)c1 370.7, H-H in hydrogen ([H][H]) 435.4
  formed: S-H in methanethiol (CS) 360.3, C-H in NC(=O)c1ccccc1C=O 472.4